# Electron affinities of radicals (calculated, isolated molecules, 298.15 K, ±2 kJ/mol)

{"radical": "[CH2]C(=O)C1CC(c2ccccc2)CO1", "anion": "[CH2-]C(=O)C1CC(c2ccccc2)CO1", "electron_affinity_kj_per_mol": 209.4}
{"radical": "CC(=O)[C]1CC(c2ccccc2)CO1", "anion": "CC(=O)[C-]1CC(c2ccccc2)CO1", "electron_affinity_kj_per_mol": 124.0}